Conformers of C=C/C=C(\CCO)C(=O)c1ccc([N+](=O)[O-])cc1, computed (gas phase, atoms numbered as in the SMILES, hydrogens last, from a machine-learned potential, ±0.4 kJ/mol)

conformer	shape	relative energy (kJ/mol)
1	C1-C2-C3-C4 178°; C3-C4-C5-C6 -84°; C4-C5-C6-O7 -73°; C5-C6-O7-H27 19°; C3-C4-C8-O9 148°; hydrogen bond O7-H···O9 1.90 Å	0.00
2	C1-C2-C3-C4 177°; C3-C4-C5-C6 108°; C4-C5-C6-O7 -61°; C5-C6-O7-H27 179°; C3-C4-C8-O9 154°	2.72
3	C1-C2-C3-C4 178°; C3-C4-C5-C6 -82°; C4-C5-C6-O7 -180°; C5-C6-O7-H27 71°; C3-C4-C8-O9 154°	4.18
4	C1-C2-C3-C4 180°; C3-C4-C5-C6 87°; C4-C5-C6-O7 54°; C5-C6-O7-H27 176°; C3-C4-C8-O9 144°	5.87
5	C1-C2-C3-C4 -178°; C3-C4-C5-C6 -103°; C4-C5-C6-O7 -178°; C5-C6-O7-H27 67°; C3-C4-C8-O9 -158°	6.01